Vibrations, computed (gas phase, harmonic):

C[C@H](C[C@H](O)c1ccc[nH]1)[C@@H]1CC[C@H](NN)C[C@H]1[Si](C)(C)C, C17H33N3OSi:

Harmonic vibrations (cm^-1): 20, 31, 42, 44, 55, 63, 74, 110, 122, 138, 156, 159, 166, 171, 181, 190, 200, 208, 213, 224, 235, 243, 261, 281, 296, 300, 326, 333, 341, 349, 372, 411, 440, 450, 480, 508, 520, 524, 571, 620, 629, 655, 669, 680, 692, 695, 718, 724, 760, 768, 778, 799, 818, 840, 850, 857, 863, 867, 876, 882, 895, 899, 908, 946, 959, 965, 969, 993, 1007, 1019, 1047, 1053, 1070, 1084, 1108, 1110, 1119, 1133, 1141, 1150, 1160, 1180, 1198, 1198, 1230, 1248, 1260, 1266, 1284, 1285, 1288, 1292, 1299, 1303, 1308, 1324, 1332, 1355, 1362, 1371, 1379, 1391, 1394, 1402, 1406, 1408, 1418, 1423, 1445, 1460, 1460, 1464, 1471, 1472, 1474, 1480, 1482, 1486, 1490, 1496, 1507, 1508, 1510, 1517, 1610, 1682, 2914, 2990, 3006, 3009, 3017, 3020, 3021, 3022, 3025, 3032, 3036, 3040, 3054, 3060, 3066, 3076, 3085, 3097, 3098, 3100, 3101, 3113, 3114, 3125, 3130, 3248, 3260, 3276, 3413, 3517, 3559, 3688, 3807
Zero-point energy: 1281.9 kJ/mol
Entropy at 298.15 K (vibrations below 60 cm^-1 counted as 60): 712.3 J/(mol K)
Rotational constants (GHz): 0.401, 0.140, 0.120

C[C@H](C[C@H]1CCC[C@H](C(N)=O)C1)c1cnccc1O, C15H22N2O2:

Harmonic vibrations (cm^-1): 4, 19, 43, 53, 68, 109, 110, 155, 157, 183, 200, 220, 241, 255, 269, 305, 326, 334, 379, 384, 403, 439, 462, 486, 498, 518, 559, 586, 597, 615, 627, 657, 746, 760, 774, 793, 826, 826, 850, 862, 901, 911, 922, 932, 942, 956, 986, 1003, 1029, 1044, 1060, 1071, 1078, 1088, 1098, 1114, 1123, 1155, 1167, 1169, 1199, 1215, 1243, 1250, 1266, 1284, 1294, 1303, 1305, 1308, 1333, 1342, 1354, 1366, 1372, 1378, 1386, 1394, 1402, 1407, 1414, 1434, 1451, 1487, 1492, 1493, 1502, 1504, 1512, 1516, 1534, 1624, 1630, 1652, 1762, 3007, 3016, 3019, 3023, 3024, 3029, 3032, 3034, 3038, 3073, 3080, 3086, 3099, 3105, 3112, 3128, 3155, 3167, 3184, 3611, 3756, 3828
Zero-point energy: 935.9 kJ/mol
Entropy at 298.15 K (vibrations below 60 cm^-1 counted as 60): 580.6 J/(mol K)
Rotational constants (GHz): 0.775, 0.196, 0.187